Tautomeric equilibria, computed (isolated molecules, 298.15 K, ±0.4 to 0.9 kcal/mol):

tautomer A                      tautomer B                           ΔH (A to B) (kcal/mol)  ΔG (A to B) (kcal/mol)
CC(C)(C)c1cc(S)nnc1C(C)(C#N)CO  CC(C)(C)c1cc(=S)[nH]nc1C(C)(C#N)CO   -1.3                    -1.2
CC(C)(C)c1cc(S)nnc1C(C)(C#N)CO  CC(C)(C)C1=C(C(C)(C#N)CO)N=NC(=S)C1  30.7                    30.7
O=C(Nc1nnsc1Cc1nccnn1)c1ccsc1   O=C(N=C1N=NSC1=CC1=NNC=CN1)c1ccsc1   38.1                    37.8
O=C(Nc1nnsc1Cc1nccnn1)c1ccsc1   OC(=Nc1nnsc1Cc1nccnn1)c1ccsc1        2.9                     2.8
O=C(Nc1nnsc1Cc1nccnn1)c1ccsc1   O=C(Nc1nnsc1C=C1N=NC=CN1)c1ccsc1     19.4                    19.4
O=C(Nc1nnsc1Cc1nccnn1)c1ccsc1   OC(=Nc1nnsc1C=C1N=CC=NN1)c1ccsc1     6.5                     7.1
CP(C)Oc1nc[nH]n1                CP(C)Oc1ncn[nH]1                     -1.4                    -1.5
CP(C)Oc1nc[nH]n1                CP(C)Oc1nnc[nH]1                     5.1                     5.0